# Isomers (calculated, isolated molecules, 298.15 K, from a machine-learned potential, ±0.011 eV)

## C12H19N3O3S

| isomer | relative enthalpy (eV) |
| --- | --- |
| C=C[C@H](CCNc1cc[nH]c1S(N)(=O)=O)[C@H]1C[C@@H]1O | 0.179 |
| C=C[C@H](CCNc1cc[nH]c1S(N)(=O)=O)[C@@H]1C[C@H]1O | 0.310 |
| C=C[C@H](CCNc1cc[nH]c1S(N)(=O)=O)[C@H]1C[C@H]1O | 0.095 |
| C=C[C@H](CCNc1cc[nH]c1S(N)(=O)=O)[C@@H]1C[C@@H]1O | 0.000 |

## C11H21NO2S2

| isomer | relative enthalpy (eV) |
| --- | --- |
| CO[C@H]1CS[C@H]2CO[C@@H](C)[C@](C)(N)[C@@]2(S)C1 | 0.180 |
| CO[C@H]1CS[C@H]2CO[C@@H](C)[C@@](C)(N)[C@@]2(S)C1 | 0.197 |
| CO[C@H]1CS[C@H]2CO[C@@H](C)[C@@](C)(N)[C@]2(S)C1 | 0.198 |
| CO[C@H]1CS[C@H]2CO[C@H](C)[C@@](C)(N)[C@]2(S)C1 | 0.000 |

## C8H14O

| isomer | relative enthalpy (eV) |
| --- | --- |
| C[C@H]1CC[C@H]2CCO[C@H]21 | 0.000 |
| C[C@H]1CC[C@@H]2CCO[C@@H]21 | 0.026 |
| C[C@H]1CC[C@@H]2CCO[C@H]21 | 0.565 |
| C[C@H]1CC[C@H]2CCO[C@@H]21 | 0.521 |